Bond dissociation enthalpies of COC(=O)C=CC1CC1, computed (gas phase, 298.15 K, from a machine-learned potential, ±0.5 kcal/mol)

bond: radicals formed | bond dissociation enthalpy (kcal/mol)
C-O: methyl radical, [CH3] + [O]C(=O)C=CC1CC1 | 87.1
C-H: COC(=O)C=C[C]1CC1 + hydrogen atom, [H] | 93.0
C-H: [CH2]OC(=O)C=CC1CC1 + hydrogen atom, [H] | 98.8
C-O: methoxy radical, C[O] + O=[C]C=CC1CC1 | 99.6
C-C: CO[C]=O + [CH]=CC1CC1 | 106.4
C-H: COC(=O)C=CC1[CH]C1 + hydrogen atom, [H] | 107.4
C-H: COC(=O)C=[C]C1CC1 + hydrogen atom, [H] | 107.7
C-H: COC(=O)[C]=CC1CC1 + hydrogen atom, [H] | 112.1
C-C: [CH]=CC(=O)OC + [CH]1CC1 | 112.8